Geometry, calculated (isolated molecules, Å, at the energy minimum)

26
C12H11NO2
C 1.59 -2.05 0.33
C 0.47 -2.43 -1.83
O 0.92 2.91 -0.00
H -1.76 1.37 0.64
C -0.11 -0.48 -0.47
C -0.73 1.54 0.94
C 0.65 -1.66 -0.66
H -1.90 -0.57 -3.37
C -0.43 -2.05 -2.79
H -1.02 1.41 3.05
H 0.34 2.45 2.58
C -0.67 2.14 2.33
H -1.62 0.79 -1.38
C -1.04 -0.11 -1.48
H 2.17 -2.95 0.17
H -1.32 3.01 2.37
H 1.06 -3.33 -1.96
O -1.11 3.17 -0.71
H 1.17 0.46 2.54
H -0.56 -2.65 -3.68
C -1.19 -0.88 -2.61
N -0.26 2.63 -0.02
C 1.77 -1.30 1.45
H 2.49 -1.59 2.20
C 0.09 0.29 0.72
C 1.01 -0.12 1.65
SMILES: C[C@H](c1cccc2ccccc12)[N+](=O)[O-]

14
C3H8OS2
H 2.14 -0.31 -0.66
O -2.57 -0.89 1.56
C 0.44 0.98 -0.91
S -0.81 -0.31 -1.11
H -1.00 -1.66 2.56
H -2.72 -0.36 0.76
H 2.55 1.34 -1.13
H 0.10 1.78 -1.57
H 0.40 1.36 0.11
C -1.19 -0.98 1.74
H -0.75 -0.00 1.97
C 1.84 0.53 -1.28
H 1.88 0.21 -2.32
S -0.30 -1.68 0.31
SMILES: CCSSCO

18
C7H7NO3
H 2.14 1.20 0.65
H 0.26 3.00 0.06
H 1.90 -3.26 -0.35
H 1.92 1.26 -1.08
H -1.22 -2.37 0.08
O 1.21 2.90 -0.05
N -0.93 1.47 0.16
C 1.45 1.52 -0.13
H -2.97 1.53 0.41
H -3.26 -0.95 0.37
C 0.16 0.72 0.01
C -2.12 0.87 0.29
C -1.15 -1.29 0.10
C 0.09 -0.68 -0.03
C 1.31 -1.50 -0.21
C -2.28 -0.51 0.26
O 1.05 -2.83 -0.23
O 2.43 -1.07 -0.32
SMILES: O=C(O)c1cccnc1CO

26
C11H11NO3
C 0.49 -2.71 2.77
H -1.55 -2.27 2.62
O 1.76 2.91 -3.99
C -0.60 -1.74 0.76
H -1.01 -3.65 1.67
C -0.34 -0.29 1.14
H -1.52 -1.78 0.17
C 1.52 -2.74 3.39
H 0.55 -0.24 1.77
C -0.94 1.86 -1.94
H 2.03 0.26 -0.05
C -0.74 -2.64 1.99
O -0.37 3.23 -4.21
H 2.43 1.57 -2.14
H 2.42 -2.79 3.95
H -2.17 1.02 -0.40
H 0.22 -2.09 0.13
C 0.36 2.00 -2.40
C -1.16 1.13 -0.78
C 1.20 0.70 -0.59
C 1.44 1.43 -1.74
C -0.10 0.55 -0.10
N 0.60 2.77 -3.62
H -1.75 2.32 -2.49
O -1.48 0.15 1.87
H -1.29 1.02 2.23
SMILES: C#CCC[C@H](O)c1ccc([N+](=O)[O-])cc1

34
C14H13N7
H 0.29 1.01 5.22
N -2.91 0.16 4.50
H 2.00 0.08 1.09
C -0.89 -1.52 -1.31
N 0.87 0.40 2.75
H 2.83 -1.02 -4.74
C -1.50 -0.10 2.56
H -2.27 -0.07 -1.52
C 3.66 0.94 -4.92
H 1.65 0.72 -0.92
H 4.32 0.79 -5.76
C -2.51 -0.89 0.34
C -0.08 -0.34 0.65
C -2.74 -0.16 3.24
H -2.85 -1.87 0.69
C -0.38 0.33 3.29
N -2.20 -0.98 -1.09
C 1.09 -0.07 -1.44
C -1.81 0.58 5.19
H -1.99 0.85 6.22
N 2.89 -0.07 -4.42
H -0.85 -2.52 -0.88
N 3.50 2.05 -4.26
C 1.00 0.06 1.49
C -0.56 0.68 4.64
C -1.35 -0.44 1.19
H -3.63 -0.50 2.71
H -0.66 -1.57 -2.37
C 2.19 0.45 -3.36
H 2.22 2.52 -2.60
N 1.30 -0.36 -2.67
C 2.58 1.76 -3.28
H -3.35 -0.21 0.46
N 0.16 -0.71 -0.68
SMILES: C(=N\c1cnc[nH]1)/N1CNCc2c1cnc1ccncc21